Calculated conformers of CO[C@H]1CCCC[C@@H]1Nc1ncc(NO)c(Cl)c1NC(C)=O (gas phase, atoms numbered as in the SMILES, hydrogens last, from a machine-learned potential, ±0.004 eV)

conformer: shape | relative energy (eV)
- 1: C1-O2-C3-C4 156°; C7-C8-N9-C10 163°; C8-N9-C10-N11 -8°; C12-C13-N14-O15 27°; C13-N14-O15-H39 -123°; O2 on C3 axial; N9 on C8 axial; hydrogen bond N9-H···O22 1.91 Å | 0.000
- 2: C1-O2-C3-C4 79°; C7-C8-N9-C10 78°; C8-N9-C10-N11 -3°; C12-C13-N14-O15 27°; C13-N14-O15-H39 -123°; O2 on C3 equatorial; N9 on C8 equatorial; hydrogen bond N9-H···O22 1.94 Å | 0.014
- 3: C1-O2-C3-C4 71°; C7-C8-N9-C10 82°; C8-N9-C10-N11 -5°; C12-C13-N14-O15 27°; C13-N14-O15-H39 -124°; O2 on C3 axial; N9 on C8 axial; hydrogen bond N9-H···O22 1.89 Å | 0.083
- 4: C1-O2-C3-C4 139°; C7-C8-N9-C10 130°; C8-N9-C10-N11 -1°; C12-C13-N14-O15 -29°; C13-N14-O15-H39 123°; O2 on C3 equatorial; N9 on C8 equatorial; hydrogen bond N9-H···O22 1.91 Å | 0.119
- 5: C1-O2-C3-C4 75°; C7-C8-N9-C10 158°; C8-N9-C10-N11 -75°; C12-C13-N14-O15 29°; C13-N14-O15-H39 -124°; O2 on C3 axial; N9 on C8 axial | 0.286